Bond strengths, computed (gas phase, 298.15 K, machine-learned potential, ±0.02 eV)

CCCC(=O)C=CCC(F)(F)F:

bond	radicals formed	bond dissociation enthalpy (eV)
C-F	CCCC(=O)C=CC[C](F)F + fluorine atom ([F])	5.529
C-H	CCCC(=O)[C]=CCC(F)(F)F + hydrogen atom ([H])	4.746
C-H	CCCC(=O)C=[C]CC(F)(F)F + hydrogen atom ([H])	4.717
C-C	[CH]=CC(=O)CCC + [CH2]C(F)(F)F	4.465
C-H	[CH2]CCC(=O)C=CCC(F)(F)F + hydrogen atom ([H])	4.397
C-H	C[CH]CC(=O)C=CCC(F)(F)F + hydrogen atom ([H])	4.284
C-C	CCC[C]=O + [CH]=CCC(F)(F)F	4.157
C-H	CC[CH]C(=O)C=CCC(F)(F)F + hydrogen atom ([H])	3.951
C-C	methyl radical ([CH3]) + [CH2]CC(=O)C=CCC(F)(F)F	3.886
C-H	CCCC(=O)C=C[CH]C(F)(F)F + hydrogen atom ([H])	3.754
C-C	[CH2]CC + O=[C]C=CCC(F)(F)F	3.647
C-C	ethyl radical ([CH2]C) + [CH2]C(=O)C=CCC(F)(F)F	3.602
C-C	[CH2]C=CC(=O)CCC + F[C](F)F	3.579

CC(=O)Oc1ccnc(OC(C)=O)c1:

bond	radicals formed	bond dissociation enthalpy (eV)
C-H	CC(=O)Oc1[c]cnc(OC(C)=O)c1 + hydrogen atom ([H])	4.977
C-H	CC(=O)Oc1[c]c(OC(C)=O)ncc1 + hydrogen atom ([H])	4.976
C-H	CC(=O)Oc1c[c]nc(OC(C)=O)c1 + hydrogen atom ([H])	4.714
C-O	CC([O])=O + CC(=O)Oc1c[c]ccn1	4.330
C-H	[CH2]C(=O)Oc1cc(OC(C)=O)ccn1 + hydrogen atom ([H])	4.280
C-H	[CH2]C(=O)Oc1ccnc(OC(C)=O)c1 + hydrogen atom ([H])	4.272
C-O	CC(=O)Oc1c[c]ncc1 + CC([O])=O	4.267
C-C	methyl radical ([CH3]) + CC(=O)Oc1cc(O[C]=O)ccn1	4.060
C-C	CC(=O)Oc1ccnc(O[C]=O)c1 + methyl radical ([CH3])	4.009
C-O	acetyl radical (C[C]=O) + CC(=O)Oc1cc([O])ccn1	3.550
C-O	CC(=O)Oc1ccnc([O])c1 + acetyl radical (C[C]=O)	3.499

N#CC(O)(Cc1cccs1)c1ccco1:

bond	radicals formed	bond dissociation enthalpy (eV)
C-H	N#CC(O)(Cc1cccs1)c1[c]cco1 + hydrogen atom ([H])	5.246
C-H	N#CC(O)(Cc1cccs1)c1cc[c]o1 + hydrogen atom ([H])	5.219
C-H	N#CC(O)(Cc1cccs1)c1c[c]co1 + hydrogen atom ([H])	5.213
C-H	N#CC(O)(Cc1cc[c]s1)c1ccco1 + hydrogen atom ([H])	5.109
C-H	N#CC(O)(Cc1c[c]cs1)c1ccco1 + hydrogen atom ([H])	5.023
C-H	N#CC(O)(Cc1[c]ccs1)c1ccco1 + hydrogen atom ([H])	5.011
C-C	[CH2]C(O)(C#N)c1ccco1 + [c]1cccs1	4.848
O-H	N#CC([O])(Cc1cccs1)c1ccco1 + hydrogen atom ([H])	4.690
C-C	[C]#N + O[C](Cc1cccs1)c1ccco1	4.309
C-C	N#C[C](O)Cc1cccs1 + [c]1ccco1	4.245
C-H	N#CC(O)([CH]c1cccs1)c1ccco1 + hydrogen atom ([H])	3.910
C-O	N#C[C](Cc1cccs1)c1ccco1 + hydroxyl radical ([OH])	3.158
C-C	N#C[C](O)c1ccco1 + [CH2]c1cccs1	2.311

2-fluoromethylthiophene (FCc1cccs1):

bond	radicals formed	bond dissociation enthalpy (eV)
C-H	FCc1[c]ccs1 + hydrogen atom ([H])	5.062
C-H	FCc1cc[c]s1 + hydrogen atom ([H])	5.042
C-H	FCc1c[c]cs1 + hydrogen atom ([H])	5.008
C-C	[CH2]F + [c]1cccs1	4.638
C-F	fluorine atom ([F]) + [CH2]c1cccs1	4.118
C-H	F[CH]c1cccs1 + hydrogen atom ([H])	3.677

NC(=O)c1cccc(C(=O)OCC=O)c1:

bond	radicals formed	bond dissociation enthalpy (eV)
C-H	NC(=O)c1cc[c]c(C(=O)OCC=O)c1 + hydrogen atom ([H])	4.944
C-H	NC(=O)c1c[c]cc(C(=O)OCC=O)c1 + hydrogen atom ([H])	4.909
C-H	NC(=O)c1[c]c(C(=O)OCC=O)ccc1 + hydrogen atom ([H])	4.861
C-H	NC(=O)c1[c]ccc(C(=O)OCC=O)c1 + hydrogen atom ([H])	4.844
N-H	[NH]C(=O)c1cccc(C(=O)OCC=O)c1 + hydrogen atom ([H])	4.822
C-C	NC(=O)c1c[c]ccc1 + O=[C]OCC=O	4.756
C-C	N[C]=O + O=CCOC(=O)c1c[c]ccc1	4.380
C-O	NC(=O)c1cccc([C]=O)c1 + [O]CC=O	4.364
C-N	amino radical ([NH2]) + O=[C]c1cccc(C(=O)OCC=O)c1	4.291
C-H	NC(=O)c1cccc(C(=O)OC[C]=O)c1 + hydrogen atom ([H])	3.883
C-H	NC(=O)c1cccc(C(=O)O[CH]C=O)c1 + hydrogen atom ([H])	3.819
C-C	[CH2]OC(=O)c1cccc(C(N)=O)c1 + formyl radical ([CH]=O)	3.510
C-O	NC(=O)c1cccc(C([O])=O)c1 + [CH2]C=O	3.491

CN(C)c1ccsn1:

bond	radicals formed	bond dissociation enthalpy (eV)
C-H	CN(C)c1c[c]sn1 + hydrogen atom ([H])	5.047
C-H	CN(C)c1[c]csn1 + hydrogen atom ([H])	4.987
C-N	C[N]C + [c]1ccsn1	4.249
C-H	[CH2]N(C)c1ccsn1 + hydrogen atom ([H])	3.958
C-N	methyl radical ([CH3]) + C[N]c1ccsn1	3.152